Reaction enthalpies from bond strengths, computed (gas phase, 298.15 K, bond dissociation enthalpies in kcal/mol, ±0.5 kcal/mol)

C=CCC=CCC(F)(F)F + ClCl → C=CCl + FC(F)(F)CC=CCCl; broken C-C in C=CCC=CCC(F)(F)F 86.0, Cl-Cl in ClCl 57.8; formed C-Cl in C=CCl 94.6, C-Cl in FC(F)(F)CC=CCCl 69.5; ΔH 143.8 - 164.1 = -20.3 kcal/mol

CC(=O)C1CCC(=O)C(F)C1 + Cl → CC(=O)Cl + O=C1CCCCC1F; broken C-C in CC(=O)C1CCC(=O)C(F)C1 81.4, Cl-H in Cl 103.0; formed C-Cl in CC(=O)Cl 84.2, C-H in O=C1CCCCC1F 99.8; ΔH 184.4 - 184.0 = 0.4 kcal/mol